# Computed vibrations (isolated molecules, harmonic)

## COC(=O)Nc1nc[nH]c1C[C@H](O)[C@@]1(C(C)=O)CCCCCN1, C15H24N4O4

Harmonic vibrations (cm^-1): 28, 37, 50, 60, 65, 72, 103, 121, 130, 133, 142, 156, 163, 172, 176, 216, 251, 265, 279, 299, 307, 325, 339, 347, 375, 382, 409, 428, 438, 447, 480, 521, 531, 555, 569, 597, 616, 629, 684, 707, 729, 739, 751, 781, 785, 796, 825, 826, 843, 862, 885, 917, 931, 951, 964, 983, 990, 1002, 1018, 1043, 1059, 1081, 1099, 1113, 1117, 1138, 1142, 1160, 1179, 1189, 1197, 1203, 1223, 1226, 1232, 1265, 1275, 1276, 1286, 1308, 1321, 1325, 1330, 1342, 1377, 1380, 1385, 1389, 1396, 1404, 1410, 1411, 1444, 1466, 1474, 1475, 1475, 1479, 1487, 1492, 1498, 1498, 1500, 1510, 1512, 1516, 1521, 1588, 1663, 1740, 1774, 2989, 3015, 3025, 3027, 3032, 3046, 3064, 3065, 3066, 3073, 3075, 3078, 3084, 3120, 3122, 3129, 3148, 3162, 3180, 3266, 3529, 3581, 3630, 3762
Zero-point energy: 10.900 eV
Entropy at 298.15 K (vibrations below 60 cm^-1 counted as 60): 659.5 J/(mol K)
Rotational constants (GHz): 0.417, 0.168, 0.132

## COC(=O)Nc1ncc(Cl)s1, C5H5ClN2O2S

Harmonic vibrations (cm^-1): 50, 81, 98, 125, 144, 186, 222, 286, 334, 347, 380, 484, 512, 535, 620, 656, 702, 753, 780, 781, 863, 989, 1061, 1102, 1178, 1190, 1227, 1266, 1301, 1330, 1460, 1498, 1501, 1512, 1548, 1599, 1789, 3071, 3156, 3187, 3244, 3636
Zero-point energy: 2.900 eV
Entropy at 298.15 K (vibrations below 60 cm^-1 counted as 60): 434.8 J/(mol K)
Rotational constants (GHz): 2.871, 0.386, 0.341

## COC(=O)Nc1nccc(O)c1S(=O)(=O)c1nnn[nH]1, C8H8N6O5S

Harmonic vibrations (cm^-1): 40, 51, 57, 70, 83, 120, 126, 145, 168, 189, 217, 232, 236, 270, 278, 310, 349, 363, 374, 421, 430, 502, 516, 531, 548, 595, 602, 634, 659, 692, 708, 736, 749, 778, 788, 799, 843, 858, 993, 1000, 1004, 1041, 1059, 1078, 1084, 1106, 1127, 1144, 1189, 1189, 1228, 1232, 1238, 1282, 1314, 1321, 1352, 1382, 1413, 1446, 1467, 1473, 1498, 1500, 1505, 1510, 1552, 1615, 1648, 1784, 3072, 3158, 3190, 3193, 3228, 3513, 3612, 3634
Zero-point energy: 5.234 eV
Entropy at 298.15 K (vibrations below 60 cm^-1 counted as 60): 561.3 J/(mol K)
Rotational constants (GHz): 0.398, 0.340, 0.228

## COC(=O)Nc1nnns1, C3H4N4O2S

Harmonic vibrations (cm^-1): 65, 92, 118, 134, 170, 281, 314, 362, 380, 527, 592, 602, 662, 706, 748, 762, 784, 942, 981, 1064, 1114, 1190, 1228, 1255, 1292, 1357, 1451, 1496, 1499, 1510, 1577, 1796, 3075, 3162, 3193, 3631
Zero-point energy: 2.487 eV
Entropy at 298.15 K (vibrations below 60 cm^-1 counted as 60): 400.7 J/(mol K)
Rotational constants (GHz): 3.931, 0.656, 0.564